Calculated geometry (gas phase, Å, at the energy minimum):

**C#CC[C@@]12C[C@@H](C(C)C)SC[C@@H]3OCC[C@@]31CCN2, C16H25NOS**

44
C16H25NOS
C 1.2260 -0.4139 -2.7693
C 2.0736 -2.1819 0.8170
C 0.9092 1.6428 -1.3406
S 0.3836 1.6766 1.4691
H 2.0166 -0.0940 0.7565
H -0.7676 2.6118 -0.3885
N 0.1982 -2.0485 -1.3888
C -0.6273 -0.8481 0.5429
H 2.6232 -0.8658 -0.6990
H -1.3710 -0.2440 -2.8195
H 0.3821 -2.8977 -0.8673
H -1.7307 0.9852 0.7585
H -2.7721 0.9879 4.2274
C 0.2829 2.4081 -0.1738
H -0.3488 -1.6208 1.2635
H -0.6637 1.6907 -4.0361
C -0.9941 0.5543 -2.1852
H -2.2001 -0.7324 2.5343
C 2.2066 -3.2243 1.4101
H 1.9966 1.6743 -1.2602
H 2.2692 -0.1036 -2.7140
H -1.7170 0.7164 -1.3873
H -0.9000 -0.6831 4.6037
C -0.7275 1.8538 -2.9612
C 1.8670 -0.9362 0.0840
H -1.4938 2.6078 -2.7746
C -1.5225 0.1128 2.6960
C 1.0811 -1.9318 -2.5563
H 0.8575 -0.0991 -3.7429
H 0.7854 3.3727 -0.1075
C -0.4430 -0.3268 3.6810
H 0.2070 0.5114 3.9365
H 0.6261 -2.4285 -3.4116
H 2.0609 -2.3909 -2.3910
H -1.5568 -1.1883 0.0812
O 0.5524 2.3460 -2.5310
H -1.7046 2.1419 3.4245
C 0.4445 -0.8689 -0.5485
C 0.3989 0.2300 -1.6290
H 0.1809 -1.1269 3.2826
C -2.3351 1.2670 3.2688
C -0.9532 0.4467 1.3060
H -3.1463 1.5491 2.5968
H 2.3456 -4.1320 1.9430

Rotational constants (GHz): 0.463, 0.340, 0.241

**C#CC[C@@]12NCC[C@@]1(O)CCC[C@@H](OC(=O)n1cccc1)[C@H]2C=C, C19H24N2O3**

48
C19H24N2O3
H -0.6772 2.0292 -0.9326
H -1.0437 0.4919 3.5082
O -1.2980 1.2231 2.9323
H 1.6551 2.6524 2.5706
H 3.8194 -2.3140 -0.2337
C 1.4383 0.4713 0.4509
H -2.4162 -1.1012 -0.2213
C 0.8127 -0.7221 -3.4438
H 2.7878 0.6503 2.8911
C -1.6323 -0.3528 -0.1042
H 0.1758 -1.0793 -6.6597
C -0.2501 -2.2041 0.7913
C -0.4901 -3.2323 1.6043
C 3.1419 -1.5199 -0.0379
H 1.9147 0.4276 4.4063
O -0.8193 -0.4140 -1.3091
H 0.9569 0.7781 -0.4746
C 0.3669 0.1475 1.5276
C 1.0159 1.9111 3.0468
C 1.2828 -0.8545 -4.7164
H 0.3189 -2.3630 -0.1154
N 0.9445 -0.4231 2.7472
H 2.0328 1.3205 0.7921
H 1.4415 -1.2850 2.5610
C -2.2961 1.0118 0.0222
N -0.5736 -0.7479 -3.5053
H -0.1287 -4.2248 1.3756
H 2.3206 -0.8761 -4.9987
H -3.0393 1.0698 -0.7729
H -1.1307 3.2957 1.7552
C -0.9700 -0.9000 -4.8228
C -1.4728 -0.6470 -2.4477
H -1.0527 -3.1043 2.5203
C 2.3602 -0.6263 0.1739
H -1.4353 -0.8768 1.9050
H 0.3430 3.1241 0.8352
C 0.1536 -0.9649 -5.5904
H -2.0159 -0.9424 -5.0633
C 1.7909 0.6151 3.3417
H 0.5963 2.3636 3.9425
H -2.8290 1.0330 0.9731
C -0.1523 1.4873 2.1244
C -0.7523 -0.8091 1.0580
O -2.6626 -0.7578 -2.5762
C -1.3555 2.2074 -0.0963
H -1.9463 3.0767 -0.3865
C -0.5533 2.5911 1.1543
H 1.3225 -0.6360 -2.5021

Rotational constants (GHz): 0.417, 0.178, 0.162

**C#CC[C@@]12NCC[C@@]1(O)CCC[C@H](OC(=O)n1cccc1)[C@H]2C=C, C19H24N2O3**

48
C19H24N2O3
C 0.4251 3.1194 1.5983
O 2.6115 -1.1973 0.8453
C 1.2868 0.8264 0.9513
C 2.0103 -0.2864 1.7639
C -0.3818 -1.8599 0.8209
C -1.1777 1.9574 -1.2962
C 0.3981 1.6908 1.9007
C -3.9478 -1.8452 -3.2681
C 0.4994 0.3294 -0.2873
H -1.2535 -2.5043 0.6975
H -0.9367 -0.7915 2.5897
H -2.0446 1.4820 -0.8563
H 1.8039 -2.0137 2.9210
H 0.8716 2.0448 -1.6127
H -0.4791 -2.4416 2.8807
C -2.4628 -2.2181 -4.9251
C 0.4908 4.3014 1.3690
C -0.6636 -0.6156 -0.0039
C -2.3931 -1.1998 -1.5009
H -2.0397 -2.4647 -5.8830
H 2.8263 0.7775 3.4944
C 3.3539 1.7517 1.6221
C -0.2091 -1.5561 2.3052
H -1.3615 2.8323 -1.9026
H -0.7051 -1.7115 -3.6539
H 4.3839 1.8543 1.2864
C 3.1245 0.5026 2.4846
C 0.0658 1.5120 -1.1202
C -1.7565 -1.8435 -3.8214
H -4.7869 -1.7158 -2.6108
H 3.0650 -0.6476 0.1947
O -1.0823 -1.0650 -1.3199
H 0.5217 5.3425 1.1633
O -3.2518 -0.9939 -0.6817
H 4.0035 -0.1335 2.5586
H 1.1184 -0.6042 3.6900
C -3.8516 -2.2194 -4.5744
N 2.4737 1.5406 0.4635
H -1.5061 -0.0877 0.4424
H -0.6341 1.3428 1.8647
H 0.7300 1.5619 2.9321
H 2.2186 2.4239 0.0404
N -2.6656 -1.6140 -2.7997
H 0.4854 -2.3838 0.4205
H 1.2188 -0.2384 -0.8798
H -4.6776 -2.4687 -5.2165
C 1.1936 -1.1281 2.7367
H 3.0878 2.6556 2.1765

Rotational constants (GHz): 0.490, 0.144, 0.132

**C#CC[C@@]12NCC[C@]1(O)CCC[C@@H](OC(=O)n1cccc1)[C@@H]2C=C, C19H24N2O3**

48
C19H24N2O3
H -2.3287 -0.6683 -1.8936
H -0.3364 5.0700 2.2580
N 0.6713 3.8993 0.7889
H -0.4911 -1.2785 2.9241
H -0.5340 1.1282 -1.9351
H -3.9236 -0.9468 0.0560
C 0.7564 -3.0647 -2.0794
C 1.5456 4.1664 -0.2541
C 1.7721 -3.7129 -2.0121
H 0.9453 7.1358 1.0477
H 2.6703 -4.2783 -1.9743
C 0.1644 2.6596 1.1679
C -2.2875 -2.0289 1.0203
H 2.2155 -0.0425 -2.6210
O -1.2648 -3.8049 -0.0764
C 1.7619 5.5119 -0.2747
C 1.3299 0.5734 -2.7134
H -0.0211 -3.5334 1.9542
H -2.1396 -1.1776 1.6810
H -1.3183 -2.9658 -2.2995
C 1.0020 -0.2097 1.8160
C -3.0790 -1.5863 -0.1943
C -0.9674 -2.4896 0.4055
H -3.4458 -2.4601 -0.7421
C -0.4837 -2.2920 -2.1147
C 0.4345 -1.4979 2.3904
O 0.6866 1.6995 0.4082
H -0.8606 0.4551 0.9237
O -0.6330 2.5148 2.0571
C 0.3410 0.4972 -1.8245
H 2.3953 6.0321 -0.9716
H -0.4511 -4.1883 -0.4192
H 1.0415 0.5384 2.6081
C 0.1974 -2.6246 1.3909
H 1.2779 1.2497 -3.5551
C 0.3381 5.0836 1.4225
H -0.4262 -1.5840 -2.9414
C 0.9975 6.0933 0.7881
H -2.7460 -2.8424 1.5781
H 1.9125 3.3686 -0.8721
N -2.0696 -0.8218 -0.9288
H 2.0242 -0.3700 1.4630
C 0.1927 0.3598 0.6669
C 0.3461 -0.4316 -0.6414
H 1.3109 -0.9459 -0.6291
H 1.1133 -2.8216 0.8253
H 1.1329 -1.8658 3.1437
C -0.7697 -1.5024 -0.8177

Rotational constants (GHz): 0.478, 0.149, 0.136

**C#CC[C@@H]1CC[C@@](C)(NC)[C@H](C(=O)N[C@]2(F)CC[C@H]3S[C@H]32)C1, C17H25FN2OS**

47
C17H25FN2OS
H 4.7389 1.1906 0.5123
C 3.3281 2.5970 1.5742
H 0.4009 1.3717 1.2697
H 0.4907 0.2400 -2.3281
C -0.6412 -0.5715 0.0867
H -0.5224 -2.6928 -0.1672
N -1.0370 1.8898 0.1827
C -1.8052 -5.4426 -1.0353
C -1.9517 -3.2023 -2.4735
H -2.8567 -3.2238 -3.0841
C -2.1691 -0.7016 -2.4464
H -2.0946 1.1036 1.8158
C -0.9007 0.7247 -0.7240
C 0.2813 1.0502 -1.6343
H -3.0327 0.4629 -0.8920
N 0.9906 0.5771 1.5133
H 1.3879 2.8227 2.5936
H 2.8229 2.8183 0.6307
H -1.1052 -3.1533 -3.1637
H -1.3770 -0.6380 -3.1982
H 0.1813 -1.8003 -1.4874
C 0.6369 -0.6092 0.9416
C -2.1755 0.5394 -1.5645
H -3.1523 1.8580 0.6152
H -1.0490 2.7249 -0.3896
C -2.1745 1.9185 1.0983
C 3.3568 0.1863 1.9514
C 4.1337 1.3237 1.3973
H 0.0613 1.9429 -2.2233
H -1.4626 -0.6711 0.8063
H -2.3212 1.4418 -2.1654
H 2.7316 2.3779 3.6507
C -1.9579 -1.9467 -1.5971
H -1.7396 -6.3294 -0.4557
F 1.6720 0.1644 3.6645
H -2.7949 -2.0311 -0.8945
H 3.3476 -0.7907 1.4974
H 1.1791 1.2384 -1.0473
C 2.3074 2.2438 2.6600
H -2.1321 2.8495 1.6602
S 4.8221 0.6155 2.9206
H 3.9426 3.4553 1.8378
C -0.6688 -1.8196 -0.7985
C -1.8697 -4.4395 -1.7003
O 1.2472 -1.6472 1.1153
C 2.0441 0.7501 2.4656
H -3.1136 -0.7684 -2.9907

Rotational constants (GHz): 0.445, 0.147, 0.126

**C#CC[C@@H]1CC[C@](C)(NC)[C@@H](C(=O)N[C@@]2(F)CC[C@H]3S[C@H]32)C1, C17H25FN2OS**

47
C17H25FN2OS
H -2.4781 5.1277 -1.6612
C -0.8483 2.5070 -2.8927
H 1.5079 -0.6670 2.8569
H -1.2673 -0.3564 1.9622
C 2.2167 -2.1053 1.4202
H 0.7228 -2.4811 -1.6666
H -1.4248 1.6115 3.1128
C 1.7097 -2.8933 0.2164
C 0.0623 -0.9910 -0.2765
C 1.1210 -1.2214 1.9999
H -3.3536 4.1273 -2.8247
F -2.8005 1.2710 -2.7911
H -1.9251 3.2127 -0.2972
C 1.1395 -1.9323 -0.8220
C -1.8321 1.8417 -1.9474
S 0.3054 3.6495 -2.0975
C -1.2484 3.9290 -3.0093
H 0.2017 1.0103 3.4511
H 1.0402 1.6616 0.0655
H 0.3147 -1.8568 2.3816
C 0.6787 -3.9684 0.5967
H 1.9499 -1.3317 -1.2370
H 2.5562 -3.4166 -0.2338
H -1.1298 4.4509 -3.9476
H 2.5870 -2.7850 2.1886
H 2.3205 0.4527 0.0285
H 0.3792 -4.5017 -0.3075
H 2.0201 -6.3974 3.0869
N -1.3334 0.8478 -1.0705
H -0.4709 1.9290 -3.7197
C -0.4661 1.3656 2.6608
H -0.0498 2.2810 2.2464
C 0.5114 -0.2252 0.9989
C 1.1897 -4.9297 1.5712
C -2.4839 4.1643 -2.1663
H -0.8195 -1.5787 0.0077
H -1.4968 0.9303 -0.0690
C -2.5048 2.9847 -1.1891
H -0.2277 -3.5128 0.9992
H 1.9656 1.2976 1.5286
C 1.6354 -5.7054 2.3799
N -0.6980 0.3966 1.5918
C -0.3924 -0.0730 -1.4208
H 3.0623 -1.4895 1.1060
C 1.5169 0.8640 0.6356
O 0.0457 -0.1828 -2.5508
H -3.5092 2.6890 -0.8951

Rotational constants (GHz): 0.580, 0.137, 0.130